Calculated proton affinities (gas phase, 298.15 K, ±2 kJ/mol)

CC(=O)OCC=N:

ion formed: atom; proton affinity (kJ/mol)
CC(=O)OCC=[NH2+]: N; 907.2
CC(=[OH+])OCC=N: O; 841.5

CC(C)(C)C(=N)CCC(=O)O:

CC(C)(C)C(=[NH2+])CCC(=O)O: N; 979.8

CC(C)(C)CC(=N)C1CO1:

CC(C)(C)CC(=[NH2+])C1CO1: N; 954.3

CC(C)C(=N)CCC#N:

CC(C)C(=[NH2+])CCC#N: N; 933.5
CC(C)C(=N)CCC#[NH+]: N; 815.8

CC(C)CC(=N)C#N:

CC(C)CC(=[NH2+])C#N: N; 858.5
CC(C)CC(=N)C#[NH+]: N; 774.9

CC(C)CC(=N)[N+](=O)[O-]:

CC(C)CC(=[NH2+])[N+](=O)[O-]: N; 837.0

CC(C)CC(=N)[Si](C)(C)C:

CC(C)CC(=[NH2+])[Si](C)(C)C: N; 977.9

CC(C)CC=N:

CC(C)CC=[NH2+]: N; 924.2